**Vibrations (computed, isolated molecules, harmonic)**

COC(=C=O)CP(C)C, C6H11O2P:

Frequencies (harmonic, cm-1): 33, 67, 76, 124, 156, 176, 210, 213, 230, 248, 262, 322, 390, 453, 550, 654, 674, 710, 727, 760, 779, 833, 908, 921, 969, 1040, 1149, 1180, 1205, 1234, 1271, 1316, 1332, 1394, 1434, 1463, 1468, 1477, 1479, 1481, 1499, 1511, 2165, 3023, 3025, 3034, 3034, 3084, 3094, 3112, 3124, 3125, 3129, 3147
Zero-point energy: 100.7 kcal/mol
Entropy at 298.15 K (vibrations below 60 cm^-1 counted as 60): 448.3 J/(mol K)
Rotational constants (GHz): 1.722, 1.020, 0.755

O=C1O[C@H](C2CC2)C[C@H]1F, C7H9FO2:

Frequencies (harmonic, cm-1): 71, 80, 108, 169, 260, 289, 331, 408, 428, 526, 666, 698, 743, 783, 840, 857, 900, 910, 932, 966, 1001, 1027, 1057, 1076, 1083, 1101, 1133, 1201, 1203, 1220, 1229, 1244, 1299, 1326, 1350, 1362, 1377, 1461, 1476, 1478, 1523, 1857, 3049, 3067, 3141, 3144, 3148, 3154, 3169, 3236, 3249
Zero-point energy: 96.4 kcal/mol
Entropy at 298.15 K (vibrations below 60 cm^-1 counted as 60): 392.8 J/(mol K)
Rotational constants (GHz): 2.746, 0.852, 0.721

O=C1O[C@H](C2CC2)C[C@@H]1F, C7H9FO2:

Frequencies (harmonic, cm-1): 69, 79, 105, 183, 269, 282, 374, 395, 433, 539, 590, 648, 732, 782, 824, 842, 871, 933, 948, 986, 1032, 1051, 1061, 1081, 1119, 1133, 1156, 1175, 1202, 1216, 1227, 1235, 1290, 1335, 1342, 1361, 1403, 1464, 1477, 1499, 1524, 1871, 3029, 3059, 3072, 3147, 3148, 3155, 3171, 3237, 3250
Zero-point energy: 96.4 kcal/mol
Entropy at 298.15 K (vibrations below 60 cm^-1 counted as 60): 392.7 J/(mol K)
Rotational constants (GHz): 3.029, 0.803, 0.666

N=C(C=O)C[SiH3], C3H7NOSi:

Frequencies (harmonic, cm-1): 51, 116, 143, 158, 276, 446, 503, 522, 594, 616, 733, 848, 873, 926, 944, 964, 969, 1037, 1105, 1149, 1188, 1367, 1402, 1448, 1670, 1762, 2254, 2265, 2276, 2994, 3056, 3119, 3442
Zero-point energy: 58.9 kcal/mol
Entropy at 298.15 K (vibrations below 60 cm^-1 counted as 60): 360.9 J/(mol K)
Rotational constants (GHz): 3.921, 2.073, 1.536

CC(C)c1cc2ccc(-c3ccccc3)cc2o1, C17H16O:

Frequencies (harmonic, cm-1): 39, 46, 72, 78, 103, 152, 205, 233, 241, 249, 272, 293, 327, 370, 390, 413, 444, 455, 500, 527, 558, 623, 625, 653, 657, 696, 710, 741, 761, 773, 809, 833, 842, 860, 888, 900, 925, 935, 937, 966, 968, 982, 989, 1004, 1016, 1034, 1057, 1093, 1101, 1143, 1145, 1158, 1172, 1194, 1202, 1209, 1231, 1272, 1296, 1321, 1333, 1342, 1352, 1378, 1387, 1405, 1422, 1456, 1485, 1497, 1499, 1510, 1513, 1520, 1546, 1613, 1631, 1643, 1652, 1669, 3026, 3037, 3039, 3111, 3115, 3124, 3132, 3177, 3180, 3184, 3190, 3197, 3200, 3206, 3208, 3262
Zero-point energy: 177.2 kcal/mol
Entropy at 298.15 K (vibrations below 60 cm^-1 counted as 60): 513.2 J/(mol K)
Rotational constants (GHz): 1.423, 0.175, 0.160

O=C[C@H]1CCC(=O)[C@H]([N+](=O)[O-])C1, C7H9NO4:

Frequencies (harmonic, cm-1): 44, 71, 99, 101, 174, 188, 222, 287, 312, 363, 404, 486, 519, 534, 641, 684, 725, 764, 780, 836, 880, 922, 948, 961, 994, 1031, 1064, 1104, 1130, 1154, 1172, 1224, 1251, 1295, 1322, 1337, 1350, 1374, 1385, 1392, 1408, 1419, 1480, 1493, 1505, 1623, 1780, 1796, 2920, 3029, 3034, 3051, 3075, 3096, 3114, 3130, 3131
Zero-point energy: 102.4 kcal/mol
Entropy at 298.15 K (vibrations below 60 cm^-1 counted as 60): 433.6 J/(mol K)
Rotational constants (GHz): 1.449, 0.766, 0.628